**Calculated enthalpies of isomers of C19H30N2O2S (gas phase, 298.15 K, ±0.3 kcal/mol)**

| isomer | relative enthalpy (kcal/mol) |
| --- | --- |
| C#CCCO[C@H]1NCCC[C@H]1C(=O)N[C@@H]1C[C@@H]2C[C@H]2CC[C@H]1SC | 13.6 |
| C#CCCO[C@H]1NCCC[C@H]1C(=O)N[C@@H]1C[C@H]2C[C@H]2CC[C@H]1SC | 4.7 |
| C#CCCO[C@H]1NCCC[C@H]1C(=O)N[C@H]1C[C@H]2C[C@H]2CC[C@H]1SC | 0.0 |
| C#CCCO[C@H]1NCCC[C@H]1C(=O)N[C@H]1C[C@H]2C[C@H]2CC[C@@H]1SC | 3.0 |